Conformers, calculated (isolated molecules, atoms numbered as in the SMILES, hydrogens last, from a machine-learned potential, ±0.4 kJ/mol)

CCO[C@@H]1[C@H](C)[C@@H]1[C@H](C)O:

conformer	shape	ΔE (kJ/mol)
1	C1-C2-O3-C4 177°; C2-O3-C4-C5 -88°; C5-C7-C8-C9 -158°; C7-C8-O10-H26 -54°	0.0
2	C1-C2-O3-C4 176°; C2-O3-C4-C5 -85°; C5-C7-C8-C9 80°; C7-C8-O10-H26 -44°; hydrogen bond O10-H···O3 1.91 Å	1.4
3	C1-C2-O3-C4 177°; C2-O3-C4-C5 -87°; C5-C7-C8-C9 -157°; C7-C8-O10-H26 64°	2.4
4	C1-C2-O3-C4 -179°; C2-O3-C4-C5 160°; C5-C7-C8-C9 -175°; C7-C8-O10-H26 -54°	2.7
5	C1-C2-O3-C4 70°; C2-O3-C4-C5 -105°; C5-C7-C8-C9 -158°; C7-C8-O10-H26 -54°	5.6

CCO[C@@H]1[C@@H]2[C@@H](CO[C@H]2Cc2ccon2)C[C@@H]1C:

conformer	shape	ΔE (kJ/mol)
1	C1-C2-O3-C4 178°; C2-O3-C4-C5 -80°; O8-C9-C10-C11 66°; C9-C10-C11-C12 -64°	0.0
2	C1-C2-O3-C4 179°; C2-O3-C4-C5 -81°; O8-C9-C10-C11 -176°; C9-C10-C11-C12 70°	5.7
3	C1-C2-O3-C4 178°; C2-O3-C4-C5 -84°; O8-C9-C10-C11 -65°; C9-C10-C11-C12 58°	9.0
4	C1-C2-O3-C4 -180°; C2-O3-C4-C5 -83°; O8-C9-C10-C11 -64°; C9-C10-C11-C12 53°	9.0

CCO[C@@H]1[C@H](C)N1C(=O)OC:

conformer	shape	ΔE (kJ/mol)
1	C1-C2-O3-C4 -180°; C2-O3-C4-C5 146°; C5-N7-C8-O9 -41°; N7-C8-O10-C11 176°	0.0
2	C1-C2-O3-C4 -78°; C2-O3-C4-C5 160°; C5-N7-C8-O9 -43°; N7-C8-O10-C11 176°	3.7
3	C1-C2-O3-C4 -173°; C2-O3-C4-C5 164°; C5-N7-C8-O9 -127°; N7-C8-O10-C11 176°	9.4